Relaxed molecules, computed positions (Å). Atoms in the order of the SMILES, hydrogens last

C[Si](C)(C)/C=C\[C@@H](O)CCO

atom  x (Å)   y (Å)   z (Å)
C1    2.934   -2.302  -0.422
Si2   1.315   -1.376  -0.381
C3    -0.070  -2.575  0.001
C4    1.023   -0.570  -2.043
C5    1.462   -0.088  0.975
C6    0.541   0.802   1.372
C7    -0.829  0.943   0.784
O8    -1.822  0.725   1.799
C9    -1.067  2.328   0.211
C10   -2.473  2.517   -0.343
O11   -3.450  2.672   0.666
H12   2.923   -3.080  -1.187
H13   3.766   -1.630  -0.641
H14   3.137   -2.780  0.538
H15   0.084   -3.043  0.975
H16   -1.047  -2.092  0.011
H17   -0.103  -3.369  -0.748
H18   1.805   0.157   -2.263
H19   1.031   -1.319  -2.837
H20   0.065   -0.052  -2.087
H21   2.410   -0.055  1.508
H22   0.749   1.492   2.185
H23   -0.973  0.207   -0.013
H24   -1.655  -0.131  2.199
H25   -0.339  2.482   -0.590
H26   -0.880  3.079   0.981
H27   -2.721  1.673   -1.000
H28   -2.512  3.423   -0.945
H29   -3.309  1.959   1.296

Double bond: C5=C6

CN(C)CC#CC(F)(F)F

atom  x (Å)   y (Å)   z (Å)
C1    0.406   -2.014  -0.239
N2    1.219   -1.067  0.505
C3    0.634   -0.788  1.805
C4    1.457   0.149   -0.250
C5    0.238   0.915   -0.577
C6    -0.788  1.499   -0.814
C7    -2.022  2.221   -1.109
F8    -2.858  1.481   -1.841
F9    -2.667  2.563   0.010
F10   -1.778  3.342   -1.791
H11   0.343   -2.944  0.323
H12   -0.614  -1.650  -0.421
H13   0.876   -2.224  -1.200
H14   1.273   -0.097  2.353
H15   -0.373  -0.354  1.736
H16   0.569   -1.716  2.370
H17   2.126   0.793   0.321
H18   1.963   -0.108  -1.181

Triple bond: C5#C6